# Electron affinities of radicals, computed (isolated molecules, 298.15 K, ±0.6 kcal/mol)

radical: anion; electron affinity (kcal/mol)
[CH2]C(=O)c1ccc(C(=O)OC)nc1: [CH2-]C(=O)c1ccc(C(=O)OC)nc1; 57.4
COC(=O)c1ccc(C([O])=O)nc1: COC(=O)c1ccc(C(=O)[O-])nc1; 86.6
COC(=O)c1ccc(C([O])=O)cn1: COC(=O)c1ccc(C(=O)[O-])cn1; 93.2